# Reaction enthalpies from bond strengths (calculated, isolated molecules, 298.15 K, bond dissociation enthalpies in kJ/mol, ±2 kJ/mol)

OCc1ccncc1Cl + C (methane) -> COCc1ccncc1Cl + [H][H] (hydrogen)
Broken: O-H in OCc1ccncc1Cl 440.4, C-H in C (methane) 438.0
Formed: O-C in COCc1ccncc1Cl 352.5, H-H in [H][H] (hydrogen) 435.4
ΔH = 878.4 - 787.9 = 90.5 kJ/mol

CC1CC(=O)N(C)C1 + F (hydrogen fluoride) -> CN1CC(F)CC1=O + C (methane)
Broken: C-C in CC1CC(=O)N(C)C1 368.0, F-H in F (hydrogen fluoride) 570.3
Formed: C-F in CN1CC(F)CC1=O 469.4, C-H in C (methane) 438.0
ΔH = 938.3 - 907.4 = 30.9 kJ/mol

COC1CCCCC1C(C)C + [H][H] (hydrogen) -> CCC (propane) + COC1CCCCC1 (methoxycyclohexane)
Broken: C-C in COC1CCCCC1C(C)C 358.4, H-H in [H][H] (hydrogen) 435.4
Formed: C-H in CCC (propane) 411.8, C-H in COC1CCCCC1 (methoxycyclohexane) 416.5
ΔH = 793.8 - 828.3 = -34.5 kJ/mol